**Enthalpies of isomers, calculated (gas phase, 298.15 K)**

C13H23NO2 (±0.3 kcal/mol):

isomer	relative enthalpy (kcal/mol)
CC[C@]12CCCC[C@]1(NC(C)=O)CC[C@@H]2O	6.6
CC[C@]12CCCC[C@]1(NC(C)=O)CC[C@H]2O	2.8
CC[C@]12CCCC[C@@]1(NC(C)=O)CC[C@@H]2O	0.0
CC[C@]12CCCC[C@@]1(NC(C)=O)CC[C@H]2O	2.6

C13H18N6O2 (±0.3 kcal/mol):

isomer	relative enthalpy (kcal/mol)
CO[C@H]1CC[C@H](Cc2nn[nH]n2)[C@H]1[C@@H](O)c1cccnn1	1.0
CO[C@H]1CC[C@H](Cc2nn[nH]n2)[C@H]1[C@H](O)c1cccnn1	0.0
CO[C@H]1CC[C@@H](Cc2nn[nH]n2)[C@H]1[C@H](O)c1cccnn1	3.1
CO[C@H]1CC[C@H](Cc2nn[nH]n2)[C@@H]1[C@H](O)c1cccnn1	3.1

C10H13NO2 (±0.6 kcal/mol):

isomer	relative enthalpy (kcal/mol)
NC[C@H](CC(=O)O)c1ccccc1	0.0
C#CC[C@H](C=C)OC/C=C/C(N)=O	79.1
CC[C@H](N)c1cc(C=O)ccc1O	8.7
NCOC(=O)CCc1ccccc1	2.8

C5H12O4 (±0.4 kcal/mol):

isomer	relative enthalpy (kcal/mol)
OCCC[C@H](O)C(O)O	0.0
COC(O)(CCO)OC	14.0
OCC[C@H](O)[C@@H](O)CO	7.5
CO[C@](O)(CO)CCO	12.0
COCC(O)(OC)OC	26.2
COCC(O)(O)CCO	10.8

C10H10N2 (±0.2 kcal/mol):

isomer	relative enthalpy (kcal/mol)
Cc1ccc(C/N=C\C#N)cc1	0.0
Cc1ccc(C/N=C/C#N)cc1	0.4

C13H13N3O (±0.7 kcal/mol):

isomer	relative enthalpy (kcal/mol)
CCOc1ccccc1/N=C/c1ccnnc1	0.0
C#Cc1c(CO)cc(C)cc1Cc1cnn[nH]1	12.6

C8H14N2O3 (±0.2 kcal/mol):

isomer	relative enthalpy (kcal/mol)
CNC(=O)[C@H]1C[C@@H](C(C)=O)NCO1	0.0
CNC(=O)[C@H]1C[C@H](C(C)=O)NCO1	1.5

C14H20N4OS (±0.3 kcal/mol):

isomer	relative enthalpy (kcal/mol)
Nc1scnc1/C=N/[C@H]1C[C@@H]2CCO[C@@]23CCC[C@H]3N1	0.0
Nc1scnc1/C=N\[C@H]1C[C@H]2CCO[C@@]23CCC[C@H]3N1	10.3
Nc1scnc1/C=N/[C@H]1C[C@H]2CCO[C@@]23CCC[C@@H]3N1	27.1
Nc1scnc1/C=N/[C@H]1C[C@H]2CCO[C@@]23CCC[C@H]3N1	4.5